## Electron affinities of radicals (calculated, gas phase, 298.15 K, ±2 kJ/mol)

| radical | anion | electron affinity (kJ/mol) |
| --- | --- | --- |
| C1=C(Oc2ccccc2)c2ccccc2[N]1 | c1ccc(Oc2c[n-]c3ccccc23)cc1 | 236 |
| C1=Cc2ccccc2[N]1 | c1ccc2[n-]ccc2c1 | 235 |
| C1=C(c2ccncc2)c2ccccc2[N]1 | c1ccc2c(-c3ccncc3)c[n-]c2c1 | 278 |
| C1=C(C2CC2)c2ccccc2[N]1 | c1ccc2c(C3CC3)c[n-]c2c1 | 220 |
| C1=C(C2CCC2)c2ccccc2[N]1 | c1ccc2c(C3CCC3)c[n-]c2c1 | 229 |
| C1=C(C2CO2)c2ccccc2[N]1 | c1ccc2c(C3CO3)c[n-]c2c1 | 246 |